Calculated positions (Å), displacements from the relaxed shape (Å), forces (eV/Å, ±0.009) and work on the way back, half of force times distance (eV), distorted molecules. Atoms in the order of the SMILES, hydrogens last

# O=C=C/C=C\c1ccc([N+](=O)[O-])cc1

21
positions, displacements, forces, work
O -0.089 -4.679 2.916 -0.048 -0.047 0.070 0.650 3.628 -2.966 0.205
C -0.037 -3.722 2.157 0.038 -0.013 0.010 -0.822 -7.466 5.562 -0.061
C -0.187 -2.706 1.445 -0.071 -0.056 0.091 0.579 5.189 -4.000 0.348
C -1.037 -2.550 0.236 0.047 0.002 -0.041 -2.915 -3.176 0.806 0.088
C -1.307 -1.500 -0.550 -0.049 0.004 -0.001 3.477 2.009 2.127 0.082
C -0.579 -0.128 -0.480 -0.016 0.086 0.019 -2.750 -6.295 -3.829 0.285
C -0.343 0.356 0.676 -0.072 -0.077 -0.032 2.353 4.163 4.277 0.313
C 0.358 1.610 0.654 -0.019 -0.049 -0.069 -1.100 -0.475 3.400 0.095
C 0.650 2.271 -0.455 -0.081 0.032 0.030 1.573 0.035 -1.750 0.089
N 1.474 3.543 -0.388 0.053 0.010 0.088 -1.945 -0.683 -4.993 0.275
O 1.752 4.059 -1.516 0.013 0.046 0.038 -0.102 -1.089 1.984 -0.012
O 1.649 4.048 0.653 0.011 -0.005 0.044 0.857 1.046 2.798 -0.064
C 0.422 1.591 -1.665 -0.019 -0.049 0.037 2.450 5.634 -3.342 0.223
C -0.176 0.439 -1.682 0.036 0.020 0.016 -1.715 -2.923 -1.217 0.070
H 0.569 -1.912 1.564 -0.068 -0.014 0.031 -0.308 -0.500 0.269 -0.018
H -1.796 -3.487 0.112 -0.104 -0.056 0.008 2.046 2.162 0.015 0.167
H -1.925 -1.570 -1.346 0.036 0.060 0.018 -2.080 -0.619 -2.203 0.076
H -0.569 -0.106 1.629 0.019 -0.097 -0.013 -0.219 0.134 -0.254 0.007
H 0.547 2.109 1.583 -0.051 -0.064 -0.062 0.283 0.055 0.455 0.023
H 0.707 2.140 -2.666 -0.019 0.009 -0.047 -0.424 -1.217 2.177 0.053
H -0.377 -0.092 -2.630 0.070 -0.030 0.008 0.111 0.389 0.683 -0.001

Sum of the work: 2.244 eV. Energy above the relaxed shape: 2.229 eV

# C=C(C)C[SiH2]C(F)F

18
positions, displacements, forces, work
C 0.425 0.198 1.865 0.021 -0.018 -0.024 -1.004 2.707 4.482 0.089
C 0.640 -0.564 0.864 0.014 0.016 0.025 -0.124 -3.170 -2.087 0.052
C 0.376 -2.074 0.898 -0.006 -0.015 0.006 -0.810 1.103 -1.428 0.010
C 1.086 -0.043 -0.433 -0.020 -0.006 0.047 1.179 -0.143 -1.572 0.048
Si -0.330 0.345 -1.594 0.003 0.000 0.020 0.255 0.038 -1.017 0.010
C -1.335 1.735 -0.793 0.027 0.002 0.007 -1.780 0.192 0.311 0.023
F -0.580 2.827 -0.529 -0.025 0.011 0.019 0.388 0.261 0.045 0.003
F -2.362 2.172 -1.655 -0.016 0.013 -0.002 0.782 -0.425 0.444 0.009
H 0.570 1.292 1.853 -0.023 0.012 0.015 0.088 -0.637 -0.270 0.007
H 0.071 -0.157 2.868 0.035 0.026 0.044 0.309 0.065 -1.162 0.019
H -0.029 -2.364 1.834 0.010 -0.007 -0.015 -0.470 -0.266 0.795 0.007
H -0.335 -2.378 0.063 -0.035 -0.006 -0.037 0.879 0.364 1.022 0.035
H 1.299 -2.588 0.756 -0.017 0.015 0.017 0.687 -0.498 -0.246 0.012
H 1.794 -0.761 -0.924 0.019 -0.015 0.048 -0.638 0.477 0.270 0.003
H 1.658 0.883 -0.335 -0.002 -0.010 0.005 -0.076 0.070 0.128 0.000
H 0.107 0.842 -2.970 0.000 0.000 -0.040 -0.123 -0.247 0.828 0.017
H -1.241 -0.800 -1.790 -0.014 0.017 -0.012 -0.001 0.017 0.095 0.000
H -1.862 1.463 0.154 -0.019 -0.008 0.011 0.463 0.093 -0.637 0.008

Sum of the work: 0.353 eV. Energy above the relaxed shape: 0.348 eV

# C=CCOC/C=C/N

19
positions, displacements, forces, work
C 0.705 -1.417 -3.072 0.014 -0.059 0.037 -2.616 1.130 0.019 0.051
C -0.366 -0.776 -2.532 -0.002 0.013 0.001 1.171 -1.224 -0.586 0.009
C -0.327 -0.013 -1.284 -0.007 -0.033 -0.005 -0.351 0.813 1.674 0.016
O 0.999 0.123 -0.798 0.001 0.012 0.002 -0.392 -0.075 0.100 0.001
C 1.072 0.907 0.403 -0.021 0.025 0.013 2.061 -1.696 0.144 0.042
C 0.467 0.195 1.586 -0.028 -0.014 0.005 0.206 0.886 -0.462 0.010
C -0.574 0.748 2.225 -0.031 0.025 -0.025 1.323 -3.800 2.112 0.094
N -1.095 0.215 3.436 -0.008 -0.005 0.009 1.608 0.311 -0.958 0.012
H 1.664 -1.280 -2.687 -0.013 -0.024 -0.004 1.278 0.000 0.678 0.010
H 0.568 -1.945 -3.987 -0.012 -0.011 0.029 0.063 -0.368 -0.421 0.004
H -1.355 -0.844 -2.962 -0.005 0.055 0.010 0.002 -0.173 -0.222 0.006
H -1.022 -0.460 -0.486 -0.045 -0.028 0.040 0.921 0.367 -1.005 0.046
H -0.715 1.008 -1.459 0.001 -0.020 0.019 -0.121 -0.183 -0.037 -0.001
H 2.199 1.040 0.533 0.037 -0.002 0.004 -1.493 -0.094 -0.015 0.028
H 0.645 1.867 0.248 0.025 0.006 0.008 -0.599 0.972 -0.128 0.005
H 0.959 -0.718 1.925 0.019 0.009 0.026 -0.295 0.196 -0.068 0.003
H -0.987 1.620 1.933 -0.001 -0.035 0.012 -1.298 2.707 -0.989 0.053
H -2.047 0.372 3.584 0.027 -0.007 0.049 -1.476 0.246 0.194 0.016
H -0.841 -0.743 3.606 -0.001 -0.008 -0.022 0.009 -0.012 -0.031 0.000

Sum of the work: 0.404 eV. Energy above the relaxed shape: 0.401 eV

# O=C(COC(F)(F)F)OCc1ccc(Cl)cc1

25
positions, displacements, forces, work
O -1.280 1.904 1.093 0.000 0.000 0.000 -0.020 -0.003 0.014 0.000
C -0.250 2.001 0.479 0.000 0.000 0.000 0.033 0.002 -0.017 0.000
C 0.956 2.704 1.070 0.000 0.000 0.000 -0.020 0.041 0.007 0.000
O 2.181 2.437 0.400 0.000 0.000 0.000 0.027 -0.020 0.006 0.000
C 2.837 1.353 0.843 0.000 0.000 0.000 -0.021 0.021 0.017 0.000
F 3.870 1.144 0.054 0.000 0.000 0.000 0.001 -0.006 -0.003 0.000
F 3.286 1.513 2.094 0.000 0.000 0.000 -0.007 -0.006 -0.028 0.000
F 2.071 0.258 0.854 0.000 0.000 0.000 0.013 0.010 0.001 0.000
O -0.043 1.575 -0.763 0.000 0.000 0.000 -0.013 0.007 0.010 0.000
C -1.140 0.832 -1.353 0.000 0.000 0.000 0.026 0.024 -0.020 0.000
C -1.104 -0.599 -0.911 0.000 0.000 0.000 0.648 -0.178 -0.590 0.000
C -1.944 -1.056 0.100 0.000 0.000 0.000 -0.183 -0.966 0.547 0.000
C -1.886 -2.378 0.527 0.000 0.000 0.000 1.981 -1.179 -1.543 0.000
C -0.881 -3.324 -0.125 0.092 -0.085 -0.059 -4.725 3.502 3.406 0.467
Cl -0.894 -4.885 0.458 0.000 0.000 0.000 0.369 -1.410 0.152 0.000
C -0.122 -2.803 -1.075 0.000 0.000 0.000 2.095 -0.667 -1.833 0.000
C -0.195 -1.483 -1.491 0.000 0.000 0.000 -0.477 0.872 0.132 0.000
H 0.794 3.776 0.982 0.000 0.000 0.000 0.000 -0.027 -0.001 0.000
H 1.012 2.449 2.125 0.000 0.000 0.000 0.001 -0.004 0.002 0.000
H -2.077 1.311 -1.081 0.000 0.000 0.000 -0.003 -0.005 0.000 0.000
H -0.970 0.923 -2.421 0.000 0.000 0.000 0.003 -0.005 0.001 0.000
H -2.639 -0.371 0.567 0.000 0.000 0.000 -0.007 -0.017 0.017 0.000
H -2.536 -2.738 1.309 0.000 0.000 0.000 0.037 -0.136 0.015 0.000
H 0.580 -3.492 -1.521 0.000 0.000 0.000 0.256 0.187 -0.323 0.000
H 0.465 -1.134 -2.275 0.000 0.000 0.000 -0.014 -0.036 0.027 0.000

Sum of the work: 0.467 eV. Energy above the relaxed shape: 0.501 eV